Reaction enthalpies from bond strengths (computed, gas phase, 298.15 K, bond dissociation enthalpies in kJ/mol, ±2 kJ/mol):

O=[N+]([O-])c1cnccc1F + hydrogen ([H][H]) → Fc1ccncc1 + O=[NH+][O-]: ΔH -61.9 kJ/mol
  broken: C-N in O=[N+]([O-])c1cnccc1F 281.5, H-H in hydrogen ([H][H]) 435.4
  formed: C-H in Fc1ccncc1 484.3, N-H in O=[NH+][O-] 294.5

NNC1CCSC1 + water (O) → OC1CCSC1 + hydrazine (NN): ΔH 30.6 kJ/mol
  broken: C-N in NNC1CCSC1 277.4, O-H in water (O) 496.4
  formed: C-O in OC1CCSC1 399.4, N-H in hydrazine (NN) 343.8